## Bond dissociation enthalpies (calculated, isolated molecules, 298.15 K, from a machine-learned potential, ±0.5 kcal/mol)

### CC(=O)CC=NCS(C)(=O)=O

{"bond": "C-C", "radicals_formed": "methyl radical ([CH3]) + CS(=O)(=O)CN=CC[C]=O", "bond_dissociation_enthalpy_kcal_per_mol": 85.8}
{"bond": "C-C", "radicals_formed": "acetyl radical (C[C]=O) + [CH2]C=NCS(C)(=O)=O", "bond_dissociation_enthalpy_kcal_per_mol": 72.0}
{"bond": "C-C", "radicals_formed": "[CH2]C(C)=O + [CH]=NCS(C)(=O)=O", "bond_dissociation_enthalpy_kcal_per_mol": 87.3}
{"bond": "C-N", "radicals_formed": "CC(=O)CC=[N] + [CH2]S(C)(=O)=O", "bond_dissociation_enthalpy_kcal_per_mol": 78.5}
{"bond": "C-S", "radicals_formed": "[CH2]N=CCC(C)=O + C[S](=O)=O", "bond_dissociation_enthalpy_kcal_per_mol": 60.1}
{"bond": "C-S", "radicals_formed": "CC(=O)CC=NC[S](=O)=O + methyl radical ([CH3])", "bond_dissociation_enthalpy_kcal_per_mol": 73.1}
{"bond": "C-H", "radicals_formed": "[CH2]C(=O)CC=NCS(C)(=O)=O + hydrogen atom ([H])", "bond_dissociation_enthalpy_kcal_per_mol": 95.8}
{"bond": "C-H", "radicals_formed": "CC(=O)[CH]C=NCS(C)(=O)=O + hydrogen atom ([H])", "bond_dissociation_enthalpy_kcal_per_mol": 86.1}
{"bond": "C-H", "radicals_formed": "CC(=O)C[C]=NCS(C)(=O)=O + hydrogen atom ([H])", "bond_dissociation_enthalpy_kcal_per_mol": 99.4}
{"bond": "C-H", "radicals_formed": "CC(=O)CC=N[CH]S(C)(=O)=O + hydrogen atom ([H])", "bond_dissociation_enthalpy_kcal_per_mol": 91.5}
{"bond": "C-H", "radicals_formed": "[CH2]S(=O)(=O)CN=CCC(C)=O + hydrogen atom ([H])", "bond_dissociation_enthalpy_kcal_per_mol": 104.8}

### O=[N+]([O-])C=Cc1ccc(F)cc1

{"bond": "C-C", "radicals_formed": "[CH]=C[N+](=O)[O-] + Fc1cc[c]cc1", "bond_dissociation_enthalpy_kcal_per_mol": 120.4}
{"bond": "C-F", "radicals_formed": "O=[N+]([O-])C=Cc1cc[c]cc1 + fluorine atom ([F])", "bond_dissociation_enthalpy_kcal_per_mol": 126.6}
{"bond": "C-H", "radicals_formed": "O=[N+]([O-])[C]=Cc1ccc(F)cc1 + hydrogen atom ([H])", "bond_dissociation_enthalpy_kcal_per_mol": 116.3}
{"bond": "C-H", "radicals_formed": "O=[N+]([O-])C=[C]c1ccc(F)cc1 + hydrogen atom ([H])", "bond_dissociation_enthalpy_kcal_per_mol": 105.8}
{"bond": "C-H", "radicals_formed": "O=[N+]([O-])C=Cc1[c]cc(F)cc1 + hydrogen atom ([H])", "bond_dissociation_enthalpy_kcal_per_mol": 113.8}
{"bond": "C-H", "radicals_formed": "O=[N+]([O-])C=Cc1c[c]c(F)cc1 + hydrogen atom ([H])", "bond_dissociation_enthalpy_kcal_per_mol": 115.6}
{"bond": "C-N", "radicals_formed": "O=[N+][O-] + [CH]=Cc1ccc(F)cc1", "bond_dissociation_enthalpy_kcal_per_mol": 71.7}

### C=CCC(C)=C=O

{"bond": "C-C", "radicals_formed": "vinyl radical ([CH]=C) + [CH2]C(C)=C=O", "bond_dissociation_enthalpy_kcal_per_mol": 88.9}
{"bond": "C-C", "radicals_formed": "allyl radical ([CH2]C=C) + C[C]=C=O", "bond_dissociation_enthalpy_kcal_per_mol": 74.5}
{"bond": "C-C", "radicals_formed": "C=CC[C]=C=O + methyl radical ([CH3])", "bond_dissociation_enthalpy_kcal_per_mol": 90.2}
{"bond": "C-H", "radicals_formed": "[CH]=CCC(C)=C=O + hydrogen atom ([H])", "bond_dissociation_enthalpy_kcal_per_mol": 111.3}
{"bond": "C-H", "radicals_formed": "C=[C]CC(C)=C=O + hydrogen atom ([H])", "bond_dissociation_enthalpy_kcal_per_mol": 108.2}
{"bond": "C-H", "radicals_formed": "C=C[CH]C(C)=C=O + hydrogen atom ([H])", "bond_dissociation_enthalpy_kcal_per_mol": 77.5}
{"bond": "C-H", "radicals_formed": "[CH2]C(=C=O)CC=C + hydrogen atom ([H])", "bond_dissociation_enthalpy_kcal_per_mol": 90.2}

### O=COCCC1CC1

{"bond": "C-O", "radicals_formed": "formyl radical ([CH]=O) + [O]CCC1CC1", "bond_dissociation_enthalpy_kcal_per_mol": 100.1}
{"bond": "C-O", "radicals_formed": "[O]C=O + [CH2]CC1CC1", "bond_dissociation_enthalpy_kcal_per_mol": 92.3}
{"bond": "C-C", "radicals_formed": "[CH2]OC=O + [CH2]C1CC1", "bond_dissociation_enthalpy_kcal_per_mol": 87.1}
{"bond": "C-C", "radicals_formed": "[CH2]COC=O + [CH]1CC1", "bond_dissociation_enthalpy_kcal_per_mol": 99.5}
{"bond": "C-H", "radicals_formed": "O=[C]OCCC1CC1 + hydrogen atom ([H])", "bond_dissociation_enthalpy_kcal_per_mol": 98.7}
{"bond": "C-H", "radicals_formed": "O=CO[CH]CC1CC1 + hydrogen atom ([H])", "bond_dissociation_enthalpy_kcal_per_mol": 98.5}
{"bond": "C-H", "radicals_formed": "O=COC[CH]C1CC1 + hydrogen atom ([H])", "bond_dissociation_enthalpy_kcal_per_mol": 96.9}
{"bond": "C-H", "radicals_formed": "O=COCC[C]1CC1 + hydrogen atom ([H])", "bond_dissociation_enthalpy_kcal_per_mol": 106.4}
{"bond": "C-H", "radicals_formed": "O=COCCC1[CH]C1 + hydrogen atom ([H])", "bond_dissociation_enthalpy_kcal_per_mol": 108.8}

### C=C(N)C=CO

{"bond": "C-N", "radicals_formed": "C=[C]C=CO + amino radical ([NH2])", "bond_dissociation_enthalpy_kcal_per_mol": 93.8}
{"bond": "C-C", "radicals_formed": "C=[C]N + [CH]=CO", "bond_dissociation_enthalpy_kcal_per_mol": 116.6}
{"bond": "C-O", "radicals_formed": "[CH]=CC(=C)N + hydroxyl radical ([OH])", "bond_dissociation_enthalpy_kcal_per_mol": 111.7}
{"bond": "C-H", "radicals_formed": "[CH]=C(N)C=CO + hydrogen atom ([H])", "bond_dissociation_enthalpy_kcal_per_mol": 114.3}
{"bond": "N-H", "radicals_formed": "C=C([NH])C=CO + hydrogen atom ([H])", "bond_dissociation_enthalpy_kcal_per_mol": 83.3}
{"bond": "C-H", "radicals_formed": "C=C(N)[C]=CO + hydrogen atom ([H])", "bond_dissociation_enthalpy_kcal_per_mol": 108.9}
{"bond": "C-H", "radicals_formed": "C=C(N)C=[C]O + hydrogen atom ([H])", "bond_dissociation_enthalpy_kcal_per_mol": 111.2}
{"bond": "O-H", "radicals_formed": "C=C(N)C=C[O] + hydrogen atom ([H])", "bond_dissociation_enthalpy_kcal_per_mol": 75.0}

### O=C(O)CC(=O)C=CCCO

{"bond": "C-O", "radicals_formed": "O=[C]CC(=O)C=CCCO + hydroxyl radical ([OH])", "bond_dissociation_enthalpy_kcal_per_mol": 109.7}
{"bond": "C-C", "radicals_formed": "O=[C]O + [CH2]C(=O)C=CCCO", "bond_dissociation_enthalpy_kcal_per_mol": 85.6}
{"bond": "C-C", "radicals_formed": "[CH2]C(=O)O + O=[C]C=CCCO", "bond_dissociation_enthalpy_kcal_per_mol": 78.8}
{"bond": "C-C", "radicals_formed": "O=[C]CC(=O)O + [CH]=CCCO", "bond_dissociation_enthalpy_kcal_per_mol": 98.6}
{"bond": "C-C", "radicals_formed": "[CH]=CC(=O)CC(=O)O + [CH2]CO", "bond_dissociation_enthalpy_kcal_per_mol": 103.6}
{"bond": "C-C", "radicals_formed": "[CH2]C=CC(=O)CC(=O)O + [CH2]O", "bond_dissociation_enthalpy_kcal_per_mol": 70.8}
{"bond": "C-O", "radicals_formed": "[CH2]CC=CC(=O)CC(=O)O + hydroxyl radical ([OH])", "bond_dissociation_enthalpy_kcal_per_mol": 95.3}
{"bond": "O-H", "radicals_formed": "[O]C(=O)CC(=O)C=CCCO + hydrogen atom ([H])", "bond_dissociation_enthalpy_kcal_per_mol": 110.6}
{"bond": "C-H", "radicals_formed": "O=C(O)[CH]C(=O)C=CCCO + hydrogen atom ([H])", "bond_dissociation_enthalpy_kcal_per_mol": 92.4}
{"bond": "C-H", "radicals_formed": "O=C(O)CC(=O)[C]=CCCO + hydrogen atom ([H])", "bond_dissociation_enthalpy_kcal_per_mol": 110.9}
{"bond": "C-H", "radicals_formed": "O=C(O)CC(=O)C=[C]CCO + hydrogen atom ([H])", "bond_dissociation_enthalpy_kcal_per_mol": 105.8}
{"bond": "C-H", "radicals_formed": "O=C(O)CC(=O)C=C[CH]CO + hydrogen atom ([H])", "bond_dissociation_enthalpy_kcal_per_mol": 85.4}
{"bond": "C-H", "radicals_formed": "O=C(O)CC(=O)C=CC[CH]O + hydrogen atom ([H])", "bond_dissociation_enthalpy_kcal_per_mol": 94.3}
{"bond": "O-H", "radicals_formed": "[O]CCC=CC(=O)CC(=O)O + hydrogen atom ([H])", "bond_dissociation_enthalpy_kcal_per_mol": 106.3}

### CC(=O)Nc1cc(C(C)C)n[nH]1

{"bond": "C-C", "radicals_formed": "methyl radical ([CH3]) + CC(C)c1cc(N[C]=O)[nH]n1", "bond_dissociation_enthalpy_kcal_per_mol": 90.8}
{"bond": "C-N", "radicals_formed": "acetyl radical (C[C]=O) + CC(C)c1cc([NH])[nH]n1", "bond_dissociation_enthalpy_kcal_per_mol": 79.8}
{"bond": "C-N", "radicals_formed": "CC([NH])=O + CC(C)c1c[c][nH]n1", "bond_dissociation_enthalpy_kcal_per_mol": 117.9}
{"bond": "C-C", "radicals_formed": "CC(=O)Nc1c[c]n[nH]1 + isopropyl radical (C[CH]C)", "bond_dissociation_enthalpy_kcal_per_mol": 107.0}
{"bond": "C-C", "radicals_formed": "C[CH]c1cc(NC(C)=O)[nH]n1 + methyl radical ([CH3])", "bond_dissociation_enthalpy_kcal_per_mol": 79.0}
{"bond": "C-H", "radicals_formed": "[CH2]C(=O)Nc1cc(C(C)C)n[nH]1 + hydrogen atom ([H])", "bond_dissociation_enthalpy_kcal_per_mol": 97.7}
{"bond": "N-H", "radicals_formed": "CC(=O)[N]c1cc(C(C)C)n[nH]1 + hydrogen atom ([H])", "bond_dissociation_enthalpy_kcal_per_mol": 90.1}
{"bond": "C-H", "radicals_formed": "CC(=O)Nc1[c]c(C(C)C)n[nH]1 + hydrogen atom ([H])", "bond_dissociation_enthalpy_kcal_per_mol": 120.2}
{"bond": "C-H", "radicals_formed": "C[C](C)c1cc(NC(C)=O)[nH]n1 + hydrogen atom ([H])", "bond_dissociation_enthalpy_kcal_per_mol": 87.2}
{"bond": "C-H", "radicals_formed": "[CH2]C(C)c1cc(NC(C)=O)[nH]n1 + hydrogen atom ([H])", "bond_dissociation_enthalpy_kcal_per_mol": 101.7}
{"bond": "N-H", "radicals_formed": "CC(=O)NC1=CC(C(C)C)=N[N]1 + hydrogen atom ([H])", "bond_dissociation_enthalpy_kcal_per_mol": 96.7}

### NC(O)(CC1CO1)C(=O)O

{"bond": "C-N", "radicals_formed": "amino radical ([NH2]) + O=C(O)[C](O)CC1CO1", "bond_dissociation_enthalpy_kcal_per_mol": 77.8}
{"bond": "C-O", "radicals_formed": "N[C](CC1CO1)C(=O)O + hydroxyl radical ([OH])", "bond_dissociation_enthalpy_kcal_per_mol": 81.3}
{"bond": "C-C", "radicals_formed": "N[C](O)C(=O)O + [CH2]C1CO1", "bond_dissociation_enthalpy_kcal_per_mol": 70.5}
{"bond": "C-C", "radicals_formed": "[CH2]C(N)(O)C(=O)O + [CH]1CO1", "bond_dissociation_enthalpy_kcal_per_mol": 99.2}
{"bond": "C-C", "radicals_formed": "N[C](O)CC1CO1 + O=[C]O", "bond_dissociation_enthalpy_kcal_per_mol": 87.0}
{"bond": "C-O", "radicals_formed": "NC(O)([C]=O)CC1CO1 + hydroxyl radical ([OH])", "bond_dissociation_enthalpy_kcal_per_mol": 111.6}
{"bond": "N-H", "radicals_formed": "[NH]C(O)(CC1CO1)C(=O)O + hydrogen atom ([H])", "bond_dissociation_enthalpy_kcal_per_mol": 105.0}
{"bond": "O-H", "radicals_formed": "NC([O])(CC1CO1)C(=O)O + hydrogen atom ([H])", "bond_dissociation_enthalpy_kcal_per_mol": 109.1}
{"bond": "C-H", "radicals_formed": "NC(O)([CH]C1CO1)C(=O)O + hydrogen atom ([H])", "bond_dissociation_enthalpy_kcal_per_mol": 100.0}
{"bond": "C-H", "radicals_formed": "NC(O)(C[C]1CO1)C(=O)O + hydrogen atom ([H])", "bond_dissociation_enthalpy_kcal_per_mol": 104.6}
{"bond": "C-H", "radicals_formed": "NC(O)(CC1[CH]O1)C(=O)O + hydrogen atom ([H])", "bond_dissociation_enthalpy_kcal_per_mol": 104.2}
{"bond": "O-H", "radicals_formed": "NC(O)(CC1CO1)C([O])=O + hydrogen atom ([H])", "bond_dissociation_enthalpy_kcal_per_mol": 113.1}